Calculated electron affinities of radicals (isolated molecules, 298.15 K, ±2 kJ/mol):

| radical | anion | electron affinity (kJ/mol) |
| --- | --- | --- |
| [C]#CCC(O)(OC)P(C)C | [C-]#CCC(O)(OC)P(C)C | 334.9 |
| COCc1cccnc1C([O])=O | COCc1cccnc1C(=O)[O-] | 355.5 |
| O=[N+]([O-])C[N]S(=O)(=O)CC1CC1 | O=[N+]([O-])C[N-]S(=O)(=O)CC1CC1 | 375.6 |
| O=[N+]([O-])CNS(=O)(=O)[CH]C1CC1 | O=[N+]([O-])CNS(=O)(=O)[CH-]C1CC1 | 226.9 |
| [C]#CC1NCC(NO)CC1O | [C-]#CC1NCC(NO)CC1O | 340.4 |
| C#CC1[N]CC(NO)CC1O | C#CC1[N-]CC(NO)CC1O | 157.5 |
| C#CC1NCC([N]O)CC1O | C#CC1NCC([N-]O)CC1O | 116.5 |
| C#CC1NCC(N[O])CC1O | C#CC1NCC(N[O-])CC1O | 73.4 |
| C#CC1NCC(NO)CC1[O] | C#CC1NCC(NO)CC1[O-] | 241.7 |